Computed reaction enthalpies from bond strengths (isolated molecules, 298.15 K, bond dissociation enthalpies in kJ/mol, ±2 kJ/mol)

O=C(O)C1CCCC(O)C1 + Cl (hydrogen chloride) -> O=C(O)C1CCCC(Cl)C1 + O (water)
Broken: C-O in O=C(O)C1CCCC(O)C1 401, Cl-H in Cl (hydrogen chloride) 431
Formed: C-Cl in O=C(O)C1CCCC(Cl)C1 360, O-H in O (water) 496
ΔH = 832 - 856 = -24 kJ/mol

O=C(O)C1CCCC(c2ccccc2)C1 + CCl (chloromethane) -> C (methane) + O=C(O)C1(Cl)CCCC(c2ccccc2)C1
Broken: H-C in O=C(O)C1CCCC(c2ccccc2)C1 379, C-Cl in CCl (chloromethane) 350
Formed: H-C in C (methane) 438, C-Cl in O=C(O)C1(Cl)CCCC(c2ccccc2)C1 310
ΔH = 729 - 748 = -19 kJ/mol

O=CC1CCCC(C=O)C1 + CCl (chloromethane) -> C (methane) + O=CC1CCCC(C=O)C1Cl
Broken: H-C in O=CC1CCCC(C=O)C1 417, C-Cl in CCl (chloromethane) 350
Formed: H-C in C (methane) 438, C-Cl in O=CC1CCCC(C=O)C1Cl 349
ΔH = 767 - 787 = -20 kJ/mol